Bond strengths of C=Cc1ccncc1OC (computed, gas phase, 298.15 K, ±0.02 eV)

| bond | radicals formed | bond dissociation enthalpy (eV) |
| --- | --- | --- |
| C-O | C=Cc1ccncc1[O] + [CH3] (methyl radical) | 2.722 |
| C-H | [CH2]Oc1cnccc1C=C + [H] (hydrogen atom) | 4.249 |
| C-O | C=Cc1[c]cncc1 + C[O] (methoxy radical) | 4.362 |
| C-H | C=[C]c1ccncc1OC + [H] (hydrogen atom) | 4.469 |
| C-H | C=Cc1ccn[c]c1OC + [H] (hydrogen atom) | 4.569 |
| C-H | C=Cc1c[c]ncc1OC + [H] (hydrogen atom) | 4.691 |
| C-H | [CH]=Cc1ccncc1OC + [H] (hydrogen atom) | 4.811 |
| C-H | C=Cc1[c]cncc1OC + [H] (hydrogen atom) | 4.871 |
| C-C | [CH]=C (vinyl radical) + COc1[c]ccnc1 | 4.990 |